**Geometry (calculated, isolated molecules, Å, at the energy minimum)**

**Nc1ccc([C@@H](CCO)N=O)cc1, C9H12N2O2**

Rotational constants (GHz): 1.241, 0.503, 0.413

25
Nc1ccc([C@@H](CCO)N=O)cc1
N 3.50 -1.76 1.24
C 2.35 -1.03 0.93
C 2.39 -0.01 -0.01
C 1.26 0.76 -0.27
C 0.06 0.52 0.39
C -1.17 1.33 0.10
C -2.32 0.53 -0.48
C -1.95 -0.07 -1.82
O -1.61 1.00 -2.70
N -1.51 2.04 1.39
O -2.56 1.68 1.88
C 0.03 -0.51 1.34
C 1.15 -1.28 1.61
H 4.19 -1.78 0.51
H 3.32 -2.68 1.61
H 3.32 0.20 -0.54
H 1.31 1.55 -1.01
H -0.89 2.15 -0.57
H -2.60 -0.27 0.20
H -3.19 1.18 -0.60
H -2.80 -0.63 -2.21
H -1.11 -0.76 -1.70
H -1.39 0.63 -3.55
H -0.89 -0.71 1.88
H 1.10 -2.06 2.35

**C[C@@H](CC(N)=O)[C@@H]1SCS[C@@]1(O)/C=C/c1ccccc1, C15H19NO2S2**

Rotational constants (GHz): 0.655, 0.146, 0.139

39
C[C@@H](CC(N)=O)[C@@H]1SCS[C@@]1(O)/C=C/c1ccccc1
C -2.73 -0.09 2.64
C -1.63 -0.99 2.09
C -2.22 -2.37 1.80
C -1.27 -3.54 1.86
N -1.77 -4.71 1.41
O -0.15 -3.48 2.36
C -0.97 -0.27 0.89
S -2.10 -0.16 -0.53
C -1.08 -1.10 -1.72
S 0.03 -2.16 -0.81
C 0.40 -0.82 0.43
O 1.18 -1.32 1.47
C 1.27 0.19 -0.27
C 0.89 1.37 -0.75
C 1.77 2.32 -1.46
C 1.19 3.36 -2.18
C 1.97 4.27 -2.89
C 3.35 4.15 -2.88
C 3.95 3.12 -2.15
C 3.17 2.21 -1.45
H -2.34 0.90 2.88
H -3.16 -0.52 3.55
H -3.54 0.03 1.91
H -0.86 -1.10 2.85
H -2.73 -2.37 0.83
H -2.98 -2.58 2.55
H -2.61 -4.73 0.86
H -1.15 -5.50 1.37
H -0.78 0.75 1.23
H -0.51 -0.40 -2.34
H -1.74 -1.70 -2.34
H 0.73 -2.09 1.88
H 2.29 -0.17 -0.38
H -0.14 1.69 -0.66
H 0.11 3.46 -2.19
H 1.50 5.07 -3.44
H 3.97 4.85 -3.42
H 5.02 3.03 -2.12
H 3.64 1.43 -0.88